**Conformers (computed, isolated molecules, atoms numbered as in the SMILES, hydrogens last, from a machine-learned potential, ±0.4 kJ/mol)**

**CS(=O)(=O)[C@@]12CCC[C@@H]3CC[C@@H](Cl)C[C@H]3C[C@@H]1CC2**

conformer,shape,ΔE (kJ/mol)
1,C1-S2-C5-C6 50°; C8 on C9 equatorial; Cl13 on C12 equatorial; C16 on C15 equatorial,0.00
2,C1-S2-C5-C6 168°; C8 on C9 equatorial; Cl13 on C12 equatorial; C16 on C15 equatorial,3.56
3,C1-S2-C5-C6 55°; C8 on C9 equatorial; Cl13 on C12 equatorial; C16 on C15 equatorial,6.89
4,C1-S2-C5-C6 -81°; C8 on C9 equatorial; Cl13 on C12 equatorial; C16 on C15 equatorial,12.13
5,C1-S2-C5-C6 159°; C8 on C9 equatorial; Cl13 on C12 equatorial; C16 on C15 equatorial,12.46

**CS(=O)(=O)[C@@]12CCC[C@@H]3CC[C@@H](Cl)C[C@H]3C[C@H]1CC2**

conformer,shape,ΔE (kJ/mol)
1,C1-S2-C5-C6 57°; C8 on C9 equatorial; Cl13 on C12 equatorial; C16 on C15 equatorial,0.00
2,C1-S2-C5-C6 171°; C8 on C9 equatorial; Cl13 on C12 equatorial; C16 on C15 equatorial,6.52
3,C1-S2-C5-C6 -57°; C8 on C9 equatorial; Cl13 on C12 equatorial; C16 on C15 equatorial,16.46
4,C1-S2-C5-C6 59°; C8 on C9 equatorial; Cl13 on C12 equatorial; C16 on C15 equatorial,16.98
5,C1-S2-C5-C6 58°,20.02

**CS(=O)(=O)[C@@]12CCC[C@@H]3CC[C@H](Cl)C[C@H]3C[C@@H]1CC2**

conformer,shape,ΔE (kJ/mol)
1,C1-S2-C5-C6 52°; C8 on C9 equatorial; Cl13 on C12 axial; C16 on C15 equatorial,0.00
2,C1-S2-C5-C6 170°; C8 on C9 equatorial; Cl13 on C12 axial; C16 on C15 equatorial,6.41
3,C1-S2-C5-C6 -71°; C8 on C9 equatorial; Cl13 on C12 axial; C16 on C15 equatorial,6.51

**COc1cccnc1NC(=O)c1ccccc1**

conformer,shape,ΔE (kJ/mol)
1,C1-O2-C3-C4 -38°; N7-C8-N9-C10 127°; C8-N9-C10-O11 5°; N9-C10-C12-C13 159°,0.00
2,C1-O2-C3-C4 -1°; N7-C8-N9-C10 -9°; C8-N9-C10-O11 151°; N9-C10-C12-C13 -34°,4.03
3,C1-O2-C3-C4 -17°; N7-C8-N9-C10 139°; C8-N9-C10-O11 168°; N9-C10-C12-C13 -38°,4.78
4,C1-O2-C3-C4 0°; N7-C8-N9-C10 32°; C8-N9-C10-O11 3°; N9-C10-C12-C13 24°,5.81